Conformers, computed (gas phase, atoms numbered as in the SMILES, hydrogens last, ±0.4 kJ/mol)

Cc1ccc([C@H](C=O)CC#N)cc1

conformer	shape	ΔE (kJ/mol)
1	C4-C5-C6-C7 -130°; C5-C6-C7-O8 -121°; C5-C6-C9-C10 -64°	0.0
2	C4-C5-C6-C7 -124°; C5-C6-C7-O8 -109°; C5-C6-C9-C10 -170°	3.6
3	C4-C5-C6-C7 -133°; C5-C6-C7-O8 -136°; C5-C6-C9-C10 58°	4.9
4	C4-C5-C6-C7 -99°; C5-C6-C7-O8 105°; C5-C6-C9-C10 -173°	14.0
5	C4-C5-C6-C7 49°; C5-C6-C7-O8 13°; C5-C6-C9-C10 66°	16.5

Cc1ccc([C@H](C=O)CC2CCC2)cc1

conformer	shape	ΔE (kJ/mol)
1	C4-C5-C6-C7 -121°; C5-C6-C7-O8 -120°; C5-C6-C9-C10 -62°; C6-C9-C10-C11 -170°	0.0
2	C4-C5-C6-C7 -121°; C5-C6-C7-O8 -121°; C5-C6-C9-C10 -63°; C6-C9-C10-C11 -179°	1.5
3	C4-C5-C6-C7 -120°; C5-C6-C7-O8 -121°; C5-C6-C9-C10 -63°; C6-C9-C10-C11 -179°	1.5
4	C4-C5-C6-C7 61°; C5-C6-C7-O8 -112°; C5-C6-C9-C10 -168°; C6-C9-C10-C11 171°	2.3
5	C4-C5-C6-C7 68°; C5-C6-C7-O8 131°; C5-C6-C9-C10 -61°; C6-C9-C10-C11 -66°	3.7

Cc1ccc([C@H](C=O)Cc2ccco2)cc1

conformer	shape	ΔE (kJ/mol)
1	C4-C5-C6-C7 49°; C5-C6-C7-O8 -120°; C5-C6-C9-C10 -60°; C6-C9-C10-C11 114°	0.0
2	C4-C5-C6-C7 -123°; C5-C6-C7-O8 -108°; C5-C6-C9-C10 -168°; C6-C9-C10-C11 -99°	3.4
3	C4-C5-C6-C7 49°; C5-C6-C7-O8 -139°; C5-C6-C9-C10 54°; C6-C9-C10-C11 83°	3.8
4	C4-C5-C6-C7 -133°; C5-C6-C7-O8 -124°; C5-C6-C9-C10 -58°; C6-C9-C10-C11 -88°	4.7
5	C4-C5-C6-C7 -121°; C5-C6-C7-O8 -99°; C5-C6-C9-C10 -158°; C6-C9-C10-C11 132°	9.2

Cc1ccc(C[C@H](C)C=O)cc1

conformer	shape	ΔE (kJ/mol)
1	C4-C5-C6-C7 -75°; C5-C6-C7-C8 -64°; C6-C7-C9-O10 1°	0.0
2	C4-C5-C6-C7 81°; C5-C6-C7-C8 -168°; C6-C7-C9-O10 19°	1.4
3	C4-C5-C6-C7 75°; C5-C6-C7-C8 -173°; C6-C7-C9-O10 120°	2.3
4	C4-C5-C6-C7 -94°; C5-C6-C7-C8 51°; C6-C7-C9-O10 -16°	2.5
5	C4-C5-C6-C7 -74°; C5-C6-C7-C8 -63°; C6-C7-C9-O10 -110°	2.6

Cc1ccc(C[C@H](C=O)C2CC2)cc1

conformer	shape	ΔE (kJ/mol)
1	C4-C5-C6-C7 -99°; C5-C6-C7-C8 -171°; C6-C7-C8-O9 0°; C6-C7-C10-C11 -157°	0.0
2	C4-C5-C6-C7 -86°; C5-C6-C7-C8 77°; C6-C7-C8-O9 15°; C6-C7-C10-C11 -80°	1.1
3	C4-C5-C6-C7 -99°; C5-C6-C7-C8 -176°; C6-C7-C8-O9 111°; C6-C7-C10-C11 -89°	3.1
4	C4-C5-C6-C7 -99°; C5-C6-C7-C8 -168°; C6-C7-C8-O9 -116°; C6-C7-C10-C11 -85°	4.0
5	C4-C5-C6-C7 93°; C5-C6-C7-C8 70°; C6-C7-C8-O9 -124°; C6-C7-C10-C11 -76°	4.9